## Bond dissociation enthalpies of C=CCCC(C=C)OC(C)=O, calculated (isolated molecules, 298.15 K, ±2 kJ/mol)

| bond | radicals formed | bond dissociation enthalpy (kJ/mol) |
| --- | --- | --- |
| C-C | [CH2]CC=C + C=C[CH]OC(C)=O | 314.1 |
| C-O | C=C[CH]CCC=C + CC([O])=O | 318.4 |
| C-C | allyl radical, [CH2]C=C + [CH2]C(C=C)OC(C)=O | 320.4 |
| C-H | C=C[CH]CC(C=C)OC(C)=O + hydrogen atom, [H] | 355.8 |
| C-H | C=CCC[C](C=C)OC(C)=O + hydrogen atom, [H] | 359.4 |
| C-C | C=CCCC(C=C)O[C]=O + methyl radical, [CH3] | 389.8 |
| C-H | [CH2]C(=O)OC(C=C)CCC=C + hydrogen atom, [H] | 412.1 |
| C-C | C=CCC[CH]OC(C)=O + vinyl radical, [CH]=C | 416.6 |
| C-O | C=CCCC([O])C=C + acetyl radical, C[C]=O | 420.0 |
| C-H | C=CC[CH]C(C=C)OC(C)=O + hydrogen atom, [H] | 421.0 |
| C-C | vinyl radical, [CH]=C + [CH2]CC(C=C)OC(C)=O | 423.5 |
| C-H | C=[C]CCC(C=C)OC(C)=O + hydrogen atom, [H] | 450.9 |
| C-H | C=[C]C(CCC=C)OC(C)=O + hydrogen atom, [H] | 458.0 |
| C-H | [CH]=CCCC(C=C)OC(C)=O + hydrogen atom, [H] | 465.4 |
| C-H | [CH]=CC(CCC=C)OC(C)=O + hydrogen atom, [H] | 468.3 |